# Conformers, computed (gas phase, atoms numbered as in the SMILES, hydrogens last, from a machine-learned potential, ±0.1 kcal/mol)

## CC[C@H]([C@H]1CCC[C@@H]2C[C@@H]21)[C@H]1CCS[C@H]1NC(=O)[C@H]1CN1

{"conformer": "1", "shape": "C1-C2-C3-C4 -158°; C2-C3-C4-C5 -44°; C2-C3-C11-C12 92°; S14-C15-N16-C17 -140°; C15-N16-C17-O18 -1°; hydrogen bond N16-H···N21 2.19 Å", "delta_e_kcal_per_mol": 0.00}
{"conformer": "2", "shape": "C1-C2-C3-C4 -99°; C2-C3-C4-C5 49°; C2-C3-C11-C12 -52°; S14-C15-N16-C17 -118°; C15-N16-C17-O18 -8°; hydrogen bond N16-H···N21 2.17 Å", "delta_e_kcal_per_mol": 0.69}
{"conformer": "3", "shape": "C1-C2-C3-C4 -65°; C2-C3-C4-C5 -34°; C2-C3-C11-C12 78°; S14-C15-N16-C17 -141°; C15-N16-C17-O18 -10°; hydrogen bond N16-H···N21 2.17 Å", "delta_e_kcal_per_mol": 5.26}
{"conformer": "4", "shape": "C1-C2-C3-C4 -178°; C2-C3-C4-C5 19°; C2-C3-C11-C12 59°; S14-C15-N16-C17 -100°; C15-N16-C17-O18 -18°; hydrogen bond N16-H···N21 2.16 Å", "delta_e_kcal_per_mol": 5.29}
{"conformer": "5", "shape": "C1-C2-C3-C4 -98°; C2-C3-C4-C5 48°; C2-C3-C11-C12 -53°; S14-C15-N16-C17 -121°; C15-N16-C17-O18 -8°", "delta_e_kcal_per_mol": 5.69}

## CC[C@H]([C@H]1CCC[C@@H]2C[C@@H]21)[C@H]1CCS[C@H]1NC(=O)[C@@H]1CN1

{"conformer": "1", "shape": "C1-C2-C3-C4 -58°; C2-C3-C4-C5 -52°; C2-C3-C11-C12 168°; S14-C15-N16-C17 -129°; C15-N16-C17-O18 -8°; hydrogen bond N21-H···O18 2.29 Å", "delta_e_kcal_per_mol": 0.00}
{"conformer": "2", "shape": "C1-C2-C3-C4 -56°; C2-C3-C4-C5 -52°; C2-C3-C11-C12 175°; S14-C15-N16-C17 -117°; C15-N16-C17-O18 -9°; hydrogen bond N21-H···O18 2.29 Å", "delta_e_kcal_per_mol": 0.03}
{"conformer": "3", "shape": "C1-C2-C3-C4 -55°; C2-C3-C4-C5 176°; C2-C3-C11-C12 -54°; S14-C15-N16-C17 -93°; C15-N16-C17-O18 -12°; hydrogen bond N21-H···O18 2.29 Å", "delta_e_kcal_per_mol": 1.40}
{"conformer": "4", "shape": "C1-C2-C3-C4 62°; C2-C3-C4-C5 142°; C2-C3-C11-C12 175°; S14-C15-N16-C17 65°; C15-N16-C17-O18 11°; hydrogen bond N21-H···O18 2.27 Å", "delta_e_kcal_per_mol": 4.20}
{"conformer": "5", "shape": "C1-C2-C3-C4 63°; C2-C3-C4-C5 141°; C2-C3-C11-C12 177°; S14-C15-N16-C17 -119°; C15-N16-C17-O18 -14°", "delta_e_kcal_per_mol": 5.61}

## CC[C@H]([C@H]1CCC[C@@H]2C[C@@H]21)[C@@H]1CCS[C@@H]1NC(=O)[C@@H]1CN1

{"conformer": "1", "shape": "C1-C2-C3-C4 -162°; C2-C3-C4-C5 49°; C2-C3-C11-C12 44°; S14-C15-N16-C17 162°; C15-N16-C17-O18 -2°", "delta_e_kcal_per_mol": 0.00}
{"conformer": "2", "shape": "C1-C2-C3-C4 -60°; C2-C3-C4-C5 -51°; C2-C3-C11-C12 28°; S14-C15-N16-C17 135°; C15-N16-C17-O18 11°", "delta_e_kcal_per_mol": 0.20}
{"conformer": "3", "shape": "C1-C2-C3-C4 56°; C2-C3-C4-C5 165°; C2-C3-C11-C12 -4°; S14-C15-N16-C17 133°; C15-N16-C17-O18 8°; hydrogen bond N21-H···O18 2.30 Å", "delta_e_kcal_per_mol": 0.46}
{"conformer": "4", "shape": "C1-C2-C3-C4 -72°; C2-C3-C4-C5 -174°; C2-C3-C11-C12 62°; S14-C15-N16-C17 157°; C15-N16-C17-O18 -1°", "delta_e_kcal_per_mol": 0.88}
{"conformer": "5", "shape": "C1-C2-C3-C4 46°; C2-C3-C4-C5 59°; C2-C3-C11-C12 -167°; S14-C15-N16-C17 70°; C15-N16-C17-O18 -167°; hydrogen bond N21-H···O18 2.23 Å", "delta_e_kcal_per_mol": 1.60}

## CC[C@H](/C=C/c1ccc(C(C)C)c([N+](=O)[O-])c1)Sc1nnon1

{"conformer": "1", "shape": "C1-C2-C3-C4 -172°; C2-C3-C4-C5 127°; C4-C5-C6-C7 -18°; C8-C9-C10-C11 -44°; C9-C13-N14-O15 42°", "delta_e_kcal_per_mol": 0.00}
{"conformer": "2", "shape": "C1-C2-C3-C4 -173°; C2-C3-C4-C5 128°; C4-C5-C6-C7 -17°; C8-C9-C10-C11 14°; C9-C13-N14-O15 44°", "delta_e_kcal_per_mol": 0.57}
{"conformer": "3", "shape": "C1-C2-C3-C4 -173°; C2-C3-C4-C5 -16°; C4-C5-C6-C7 -3°; C8-C9-C10-C11 43°; C9-C13-N14-O15 139°", "delta_e_kcal_per_mol": 1.56}
{"conformer": "4", "shape": "C1-C2-C3-C4 60°; C2-C3-C4-C5 -125°; C4-C5-C6-C7 -158°; C8-C9-C10-C11 45°; C9-C13-N14-O15 139°", "delta_e_kcal_per_mol": 2.04}
{"conformer": "5", "shape": "C1-C2-C3-C4 -174°; C2-C3-C4-C5 130°; C4-C5-C6-C7 14°; C8-C9-C10-C11 -135°; C9-C13-N14-O15 -127°", "delta_e_kcal_per_mol": 2.37}